Isomers of C13H12FN, calculated (gas phase, 298.15 K, machine-learned potential, ±3 kJ/mol)

{"isomer": "FC[C@H](c1ccccc1)c1ccncc1", "delta_h_relative_to_the_lowest_isomer_listed_kj_per_mol": 34.9}
{"isomer": "C#C/C=C\\N[C@H](C=C)c1ccc(F)cc1", "delta_h_relative_to_the_lowest_isomer_listed_kj_per_mol": 293.7}
{"isomer": "Fc1ccc(CCc2ccncc2)cc1", "delta_h_relative_to_the_lowest_isomer_listed_kj_per_mol": 20.6}
{"isomer": "F[C@H](Cc1ccccc1)c1ccncc1", "delta_h_relative_to_the_lowest_isomer_listed_kj_per_mol": 20.7}
{"isomer": "Nc1ccc([C@H](F)c2ccccc2)cc1", "delta_h_relative_to_the_lowest_isomer_listed_kj_per_mol": 0.0}
{"isomer": "N#Cc1ccc([C@H]2C=CCC[C@@H]2F)cc1", "delta_h_relative_to_the_lowest_isomer_listed_kj_per_mol": 52.5}
{"isomer": "N#CC/C=C(\\c1ccc(F)cc1)C1CC1", "delta_h_relative_to_the_lowest_isomer_listed_kj_per_mol": 169.6}
{"isomer": "N[C@H](c1ccccc1)c1ccc(F)cc1", "delta_h_relative_to_the_lowest_isomer_listed_kj_per_mol": 17.9}